# Conformers (computed, gas phase, atoms numbered as in the SMILES, hydrogens last, ±0.004 eV)

## C=C(CF)C1CC1

conformer  shape                               relative energy (eV)
1          C1-C2-C3-F4 3°; C1-C2-C5-C6 94°     0.000
2          C1-C2-C3-F4 121°; C1-C2-C5-C6 -19°  0.021

## C=C(COC)C1CC1

conformer  shape                                                relative energy (eV)
1          C1-C2-C3-O4 125°; C2-C3-O4-C5 -67°; C1-C2-C6-C7 15°  0.000
2          C1-C2-C3-O4 129°; C2-C3-O4-C5 -67°; C1-C2-C6-C7 10°  0.012
3          C1-C2-C3-O4 -2°; C2-C3-O4-C5 180°; C1-C2-C6-C7 -23°  0.015
4          C1-C2-C3-O4 125°; C2-C3-O4-C5 177°; C1-C2-C6-C7 22°  0.018
5          C1-C2-C3-O4 -9°; C2-C3-O4-C5 -82°; C1-C2-C6-C7 21°   0.032

## C=C(Cc1ccccc1)C1CC1

conformer  shape                                                    relative energy (eV)
1          C1-C2-C3-C4 118°; C2-C3-C4-C5 113°; C1-C2-C10-C11 95°    0.000
2          C1-C2-C3-C4 115°; C2-C3-C4-C5 -70°; C1-C2-C10-C11 -90°   0.004
3          C1-C2-C3-C4 -115°; C2-C3-C4-C5 -113°; C1-C2-C10-C11 88°  0.005
4          C1-C2-C3-C4 -1°; C2-C3-C4-C5 -89°; C1-C2-C10-C11 22°     0.013

## C=C(Oc1ccccc1)C1CC1

conformer  shape                                                     relative energy (eV)
1          C1-C2-O3-C4 -4°; C2-O3-C4-C5 -85°; C1-C2-C10-C11 143°     0.000
2          C1-C2-O3-C4 0°; C2-O3-C4-C5 -90°; C1-C2-C10-C11 -90°      0.057
3          C1-C2-O3-C4 -122°; C2-O3-C4-C5 -155°; C1-C2-C10-C11 -92°  0.104
4          C1-C2-O3-C4 -131°; C2-O3-C4-C5 -149°; C1-C2-C10-C11 -10°  0.112

## C=C/C(=C/C#N)C1CC1

conformer  shape                                relative energy (eV)
1          C1-C2-C3-C4 179°; C2-C3-C7-C8 -141°  0.000
2          C1-C2-C3-C4 35°; C2-C3-C7-C8 -142°   0.108
3          C1-C2-C3-C4 36°; C2-C3-C7-C8 127°    0.123

## C=C/C(=C\C#N)C1CC1

conformer  shape                                relative energy (eV)
1          C1-C2-C3-C4 -177°; C2-C3-C7-C8 -83°  0.000
2          C1-C2-C3-C4 -40°; C2-C3-C7-C8 37°    0.110
3          C1-C2-C3-C4 35°; C2-C3-C7-C8 -158°   0.134